## Conformers, calculated (gas phase, atoms numbered as in the SMILES, hydrogens last, machine-learned potential, ±0.004 eV)

### CC(C)c1ccc2cccc(C#N)c2c1

conformer	shape	relative energy (eV)
1	C1-C2-C4-C5 62°	0.000
2	C1-C2-C4-C5 -118°	0.017

### CC(C)c1ccc2cccc(C3CC3)c2c1

conformer	shape	relative energy (eV)
1	C1-C2-C4-C5 60°; C10-C11-C12-C13 103°	0.000
2	C1-C2-C4-C5 -125°; C10-C11-C12-C13 -33°	0.017
3	C1-C2-C4-C5 60°; C10-C11-C12-C13 -142°	0.165
4	C1-C2-C4-C5 118°; C10-C11-C12-C13 -142°	0.177

### CC(C)c1ccc2cccc(C=O)c2c1

conformer	shape	relative energy (eV)
1	C1-C2-C4-C5 62°; C10-C11-C12-O13 -179°	0.000
2	C1-C2-C4-C5 118°; C10-C11-C12-O13 180°	0.011
3	C1-C2-C4-C5 62°; C10-C11-C12-O13 0°	0.080
4	C1-C2-C4-C5 117°; C10-C11-C12-O13 0°	0.104